## Geometry, calculated (gas phase, Å, at the energy minimum)

### C1CC1COCC1CC1, C8H14O

Rotational constants (GHz): 6.222, 0.582, 0.573

23
C1CC1COCC1CC1 C8H14O
C -2.00 -1.95 2.42
H 2.02 2.89 -2.92
C 0.03 0.69 -1.12
C 1.21 1.58 -1.31
C -0.95 -0.83 0.36
O 0.14 0.02 0.12
H -2.96 -1.73 1.98
H -0.03 -0.04 -1.94
H -1.96 -2.87 2.97
C 1.64 1.90 -2.72
H 1.32 2.36 -0.58
H -1.59 0.21 2.79
H -0.59 -0.93 3.81
C 2.47 0.98 -1.86
H 3.41 1.35 -1.49
H 0.09 -2.15 1.75
H 2.45 -0.08 -2.09
C -0.77 -1.51 1.67
H -0.90 1.28 -1.13
H -1.03 -1.57 -0.45
C -1.19 -0.79 2.92
H -1.89 -0.26 0.36
H 1.07 1.45 -3.53

### C=C(C)COCC(=C)C, C8H14O

Rotational constants (GHz): 2.805, 0.998, 0.863

23
C=C(C)COCC(=C)C C8H14O
H -0.04 1.42 0.39
H 0.20 1.13 -3.23
H -1.81 1.55 0.30
H -2.98 0.62 -1.88
C 2.33 -0.57 0.64
H -2.18 -0.92 -1.69
C 1.01 -0.36 2.74
H 3.23 -0.25 1.14
C 0.16 1.22 -2.15
H -1.94 0.01 -3.18
C -0.95 0.93 0.03
H 0.25 0.42 2.87
H -0.40 -2.12 1.04
C 1.17 -0.69 1.29
H 0.99 1.69 -1.66
O -1.16 -0.30 0.71
H 1.94 -0.02 3.18
H 2.40 -0.80 -0.41
C -2.06 0.08 -2.10
C -0.89 0.77 -1.46
H 0.16 -1.38 -0.47
C -0.06 -1.19 0.59
H 0.65 -1.23 3.30

### C=C(C)COC[C@H]1CO1, C7H12O2

Rotational constants (GHz): 3.068, 0.852, 0.806

21
C=C(C)COC[C@H]1CO1 C7H12O2
H -3.86 -1.06 -1.62
O -2.03 -0.00 -1.90
H -0.85 -1.79 0.69
C 1.51 0.72 0.78
H 2.52 -0.92 -0.15
H -0.92 -0.04 0.43
C -0.73 -1.00 -0.06
O 0.57 -1.05 -0.60
C 1.49 1.05 2.07
C 1.47 1.73 -0.33
H 2.35 1.63 -0.96
H 1.43 2.74 0.06
C -1.70 -1.18 -1.17
H 0.61 1.56 -0.97
C -3.04 -0.60 -1.08
H -3.31 -0.03 -0.20
C 1.57 -0.72 0.35
H 1.50 -1.38 1.23
H 1.50 0.30 2.84
H -1.55 -2.06 -1.79
H 1.48 2.09 2.38

### C=C(C)COCCl, C5H9ClO

Rotational constants (GHz): 4.028, 1.199, 1.060

16
C=C(C)COCCl C5H9ClO
H 0.84 1.54 -2.41
C 0.73 0.64 -1.81
H 1.39 0.64 -0.94
H -0.53 -1.50 -0.99
C -0.86 -0.55 -0.56
Cl 1.34 -0.72 -2.84
C -0.63 0.92 1.50
H -0.09 1.03 2.44
H -0.44 1.80 0.89
H -1.95 -0.56 -0.47
C -0.22 -0.32 0.78
H -1.70 0.91 1.71
H 0.95 -2.07 0.70
H 1.12 -1.05 2.23
C 0.66 -1.19 1.26
O -0.59 0.51 -1.48

### C=C(C)COCF, C5H9FO

Rotational constants (GHz): 4.598, 1.611, 1.414

16
C=C(C)COCF C5H9FO
C 0.84 -0.17 -1.92
O 1.15 0.74 -0.95
H 0.39 1.97 0.44
F 0.10 0.42 -2.93
H 0.11 -1.34 2.30
C 0.54 -0.52 1.71
H 1.77 -0.51 -2.36
H -0.78 1.49 -0.80
H -2.08 -1.20 1.30
H -2.40 -0.01 -0.08
H 0.23 -1.00 -1.55
H 1.43 -0.88 1.20
C -1.71 -0.42 0.65
H 0.87 0.26 2.40
C 0.02 1.13 -0.16
C -0.46 0.03 0.74

### C=C(C)COCP(C)C, C7H15OP

Rotational constants (GHz): 2.593, 0.687, 0.638

24
C=C(C)COCP(C)C C7H15OP
H -0.60 -2.07 -0.93
C -2.23 1.22 -0.12
H 2.95 -2.22 0.70
H 0.24 -2.93 -2.24
H -0.95 0.41 2.27
H 0.04 3.50 1.20
H -1.38 3.81 0.06
P 1.73 -1.33 -1.20
H -2.76 1.99 -0.69
H -2.94 0.72 0.54
C 0.10 -1.96 -1.76
H -0.32 -1.28 -2.50
H 0.78 0.86 -0.88
C -0.79 3.11 0.64
C 2.07 -2.53 0.15
C -0.31 0.84 1.50
H 0.53 1.36 1.98
H 2.27 -3.51 -0.29
O 0.17 -0.27 0.75
H -1.87 0.46 -0.82
H 1.22 -2.62 0.84
C 1.15 0.10 -0.19
C -1.10 1.81 0.66
H 2.02 0.53 0.32